Bond dissociation enthalpies (calculated, isolated molecules, 298.15 K, ±0.02 eV):

C1CNC2CCCC23CCCC3SC1:

{"bond": "C-H", "radicals_formed": "[CH]1CNC2CCCC23CCCC3SC1 + [H]", "bond_dissociation_enthalpy_ev": 4.173}
{"bond": "C-H", "radicals_formed": "[CH]1CCSC2CCCC23CCCC3N1 + [H]", "bond_dissociation_enthalpy_ev": 3.847}
{"bond": "N-H", "radicals_formed": "C1C[N]C2CCCC23CCCC3SC1 + [H]", "bond_dissociation_enthalpy_ev": 3.947}
{"bond": "C-H", "radicals_formed": "C1CN[C]2CCCC23CCCC3SC1 + [H]", "bond_dissociation_enthalpy_ev": 3.836}
{"bond": "C-H", "radicals_formed": "[CH]1CCC23CCCC2SCCCNC13 + [H]", "bond_dissociation_enthalpy_ev": 4.167}
{"bond": "C-H", "radicals_formed": "[CH]1CC2NCCCSC3CCCC23C1 + [H]", "bond_dissociation_enthalpy_ev": 4.210}
{"bond": "C-H", "radicals_formed": "[CH]1CCC2NCCCSC3CCCC123 + [H]", "bond_dissociation_enthalpy_ev": 4.225}
{"bond": "C-H", "radicals_formed": "[CH]1CCC2SCCCNC3CCCC132 + [H]", "bond_dissociation_enthalpy_ev": 4.237}
{"bond": "C-H", "radicals_formed": "[CH]1CC2SCCCNC3CCCC32C1 + [H]", "bond_dissociation_enthalpy_ev": 4.144}
{"bond": "C-H", "radicals_formed": "[CH]1CCC23CCCC2NCCCSC13 + [H]", "bond_dissociation_enthalpy_ev": 4.096}
{"bond": "C-H", "radicals_formed": "C1CNC2CCCC23CCC[C]3SC1 + [H]", "bond_dissociation_enthalpy_ev": 3.913}
{"bond": "C-H", "radicals_formed": "[CH]1CCNC2CCCC23CCCC3S1 + [H]", "bond_dissociation_enthalpy_ev": 4.100}

C1CNC2CCNC2C1:

{"bond": "C-H", "radicals_formed": "[CH]1CNC2CCNC2C1 + [H]", "bond_dissociation_enthalpy_ev": 4.330}
{"bond": "C-H", "radicals_formed": "[CH]1CCC2NCCC2N1 + [H]", "bond_dissociation_enthalpy_ev": 4.002}
{"bond": "N-H", "radicals_formed": "C1C[N]C2CCNC2C1 + [H]", "bond_dissociation_enthalpy_ev": 4.154}
{"bond": "C-H", "radicals_formed": "C1CN[C]2CCNC2C1 + [H]", "bond_dissociation_enthalpy_ev": 4.015}
{"bond": "C-H", "radicals_formed": "[CH]1CNC2CCCNC12 + [H]", "bond_dissociation_enthalpy_ev": 4.300}
{"bond": "C-H", "radicals_formed": "[CH]1CC2NCCCC2N1 + [H]", "bond_dissociation_enthalpy_ev": 4.039}
{"bond": "N-H", "radicals_formed": "C1CNC2CC[N]C2C1 + [H]", "bond_dissociation_enthalpy_ev": 3.991}
{"bond": "C-H", "radicals_formed": "C1CNC2CCN[C]2C1 + [H]", "bond_dissociation_enthalpy_ev": 4.017}
{"bond": "C-H", "radicals_formed": "[CH]1CCNC2CCNC12 + [H]", "bond_dissociation_enthalpy_ev": 4.295}

C1CNC2CCOC2C1:

{"bond": "C-H", "radicals_formed": "[CH]1CNC2CCOC2C1 + [H]", "bond_dissociation_enthalpy_ev": 4.390}
{"bond": "C-H", "radicals_formed": "[CH]1CCC2OCCC2N1 + [H]", "bond_dissociation_enthalpy_ev": 3.991}
{"bond": "N-H", "radicals_formed": "C1C[N]C2CCOC2C1 + [H]", "bond_dissociation_enthalpy_ev": 4.112}
{"bond": "C-H", "radicals_formed": "C1CN[C]2CCOC2C1 + [H]", "bond_dissociation_enthalpy_ev": 4.055}
{"bond": "C-H", "radicals_formed": "[CH]1COC2CCCNC12 + [H]", "bond_dissociation_enthalpy_ev": 4.302}
{"bond": "C-H", "radicals_formed": "[CH]1CC2NCCCC2O1 + [H]", "bond_dissociation_enthalpy_ev": 4.045}
{"bond": "C-H", "radicals_formed": "C1CNC2CCO[C]2C1 + [H]", "bond_dissociation_enthalpy_ev": 4.050}
{"bond": "C-H", "radicals_formed": "[CH]1CCNC2CCOC12 + [H]", "bond_dissociation_enthalpy_ev": 4.328}

C1CNC2CCOCCC2C1:

{"bond": "C-H", "radicals_formed": "[CH]1CNC2CCOCCC2C1 + [H]", "bond_dissociation_enthalpy_ev": 4.321}
{"bond": "C-H", "radicals_formed": "[CH]1CCC2CCOCCC2N1 + [H]", "bond_dissociation_enthalpy_ev": 3.974}
{"bond": "N-H", "radicals_formed": "C1C[N]C2CCOCCC2C1 + [H]", "bond_dissociation_enthalpy_ev": 4.124}
{"bond": "C-H", "radicals_formed": "C1CN[C]2CCOCCC2C1 + [H]", "bond_dissociation_enthalpy_ev": 3.926}
{"bond": "C-H", "radicals_formed": "[CH]1COCCC2CCCNC12 + [H]", "bond_dissociation_enthalpy_ev": 4.177}
{"bond": "C-H", "radicals_formed": "[CH]1CC2NCCCC2CCO1 + [H]", "bond_dissociation_enthalpy_ev": 4.015}
{"bond": "C-H", "radicals_formed": "[CH]1CC2CCCNC2CCO1 + [H]", "bond_dissociation_enthalpy_ev": 4.039}
{"bond": "C-H", "radicals_formed": "[CH]1COCCC2NCCCC12 + [H]", "bond_dissociation_enthalpy_ev": 4.179}
{"bond": "C-H", "radicals_formed": "C1CNC2CCOCC[C]2C1 + [H]", "bond_dissociation_enthalpy_ev": 4.193}
{"bond": "C-H", "radicals_formed": "[CH]1CCNC2CCOCCC12 + [H]", "bond_dissociation_enthalpy_ev": 4.282}

C1CNC2CCSC2C1:

{"bond": "C-H", "radicals_formed": "[CH]1CNC2CCSC2C1 + [H]", "bond_dissociation_enthalpy_ev": 4.348}
{"bond": "C-H", "radicals_formed": "[CH]1CCC2SCCC2N1 + [H]", "bond_dissociation_enthalpy_ev": 3.956}
{"bond": "N-H", "radicals_formed": "C1C[N]C2CCSC2C1 + [H]", "bond_dissociation_enthalpy_ev": 4.073}
{"bond": "C-H", "radicals_formed": "C1CN[C]2CCSC2C1 + [H]", "bond_dissociation_enthalpy_ev": 3.925}
{"bond": "C-H", "radicals_formed": "[CH]1CSC2CCCNC12 + [H]", "bond_dissociation_enthalpy_ev": 4.271}
{"bond": "C-H", "radicals_formed": "[CH]1CC2NCCCC2S1 + [H]", "bond_dissociation_enthalpy_ev": 3.894}
{"bond": "C-H", "radicals_formed": "C1CNC2CCS[C]2C1 + [H]", "bond_dissociation_enthalpy_ev": 3.921}
{"bond": "C-H", "radicals_formed": "[CH]1CCNC2CCSC12 + [H]", "bond_dissociation_enthalpy_ev": 4.341}

C1CNC2CNC2C1:

{"bond": "C-H", "radicals_formed": "[CH]1CNC2CNC2C1 + [H]", "bond_dissociation_enthalpy_ev": 4.310}
{"bond": "C-H", "radicals_formed": "[CH]1CCC2NCC2N1 + [H]", "bond_dissociation_enthalpy_ev": 4.053}
{"bond": "N-H", "radicals_formed": "C1C[N]C2CNC2C1 + [H]", "bond_dissociation_enthalpy_ev": 4.075}
{"bond": "C-H", "radicals_formed": "C1CN[C]2CNC2C1 + [H]", "bond_dissociation_enthalpy_ev": 4.137}
{"bond": "C-H", "radicals_formed": "[CH]1NC2CCCNC12 + [H]", "bond_dissociation_enthalpy_ev": 4.125}
{"bond": "N-H", "radicals_formed": "C1CNC2C[N]C2C1 + [H]", "bond_dissociation_enthalpy_ev": 4.119}
{"bond": "C-H", "radicals_formed": "C1CNC2CN[C]2C1 + [H]", "bond_dissociation_enthalpy_ev": 4.086}
{"bond": "C-H", "radicals_formed": "[CH]1CCNC2CNC12 + [H]", "bond_dissociation_enthalpy_ev": 4.234}

C1CNC2COC2C1:

{"bond": "C-H", "radicals_formed": "[CH]1CNC2COC2C1 + [H]", "bond_dissociation_enthalpy_ev": 4.228}
{"bond": "C-H", "radicals_formed": "[CH]1CCC2OCC2N1 + [H]", "bond_dissociation_enthalpy_ev": 3.923}
{"bond": "N-H", "radicals_formed": "C1C[N]C2COC2C1 + [H]", "bond_dissociation_enthalpy_ev": 4.060}
{"bond": "C-H", "radicals_formed": "C1CN[C]2COC2C1 + [H]", "bond_dissociation_enthalpy_ev": 4.137}
{"bond": "C-H", "radicals_formed": "[CH]1OC2CCCNC12 + [H]", "bond_dissociation_enthalpy_ev": 4.172}
{"bond": "C-H", "radicals_formed": "C1CNC2CO[C]2C1 + [H]", "bond_dissociation_enthalpy_ev": 4.111}
{"bond": "C-H", "radicals_formed": "[CH]1CCNC2COC12 + [H]", "bond_dissociation_enthalpy_ev": 4.231}

C1CNC2COCC2C1:

{"bond": "C-H", "radicals_formed": "[CH]1CNC2COCC2C1 + [H]", "bond_dissociation_enthalpy_ev": 4.304}
{"bond": "C-H", "radicals_formed": "[CH]1CCC2COCC2N1 + [H]", "bond_dissociation_enthalpy_ev": 4.082}
{"bond": "N-H", "radicals_formed": "C1C[N]C2COCC2C1 + [H]", "bond_dissociation_enthalpy_ev": 4.134}
{"bond": "C-H", "radicals_formed": "C1CN[C]2COCC2C1 + [H]", "bond_dissociation_enthalpy_ev": 4.009}
{"bond": "C-H", "radicals_formed": "[CH]1OCC2CCCNC12 + [H]", "bond_dissociation_enthalpy_ev": 4.083}
{"bond": "C-H", "radicals_formed": "[CH]1OCC2NCCCC12 + [H]", "bond_dissociation_enthalpy_ev": 4.085}
{"bond": "C-H", "radicals_formed": "C1CNC2COC[C]2C1 + [H]", "bond_dissociation_enthalpy_ev": 4.235}
{"bond": "C-H", "radicals_formed": "[CH]1CCNC2COCC12 + [H]", "bond_dissociation_enthalpy_ev": 4.244}